Computed conformers (isolated molecules, atoms numbered as in the SMILES, hydrogens last, machine-learned potential, ±0.1 kcal/mol)

**C1CC[C@@]23CCS[C@@H]2OCC[C@@H]3C1**

{"conformer": "1", "shape": "C5 on C4 axial; C8 on C4 equatorial; C11 on C12 equatorial; C3 on C4 equatorial; C5 on C4 axial; S7 on C8 equatorial; C13 on C12 equatorial", "relative_energy_kcal_per_mol": 0.00}
{"conformer": "2", "shape": "differs in other angles", "relative_energy_kcal_per_mol": 1.90}
{"conformer": "3", "shape": "differs in other angles", "relative_energy_kcal_per_mol": 4.86}

**C1CC[C@@]23CCS[C@@H]2OCC[C@H]3C1**

{"conformer": "1", "shape": "C5 on C4 equatorial; C8 on C4 axial; C11 on C12 equatorial; C3 on C4 equatorial; C5 on C4 axial; S7 on C8 equatorial; C13 on C12 axial", "relative_energy_kcal_per_mol": 0.00}
{"conformer": "2", "shape": "differs in other angles", "relative_energy_kcal_per_mol": 1.15}
{"conformer": "3", "shape": "differs in other angles", "relative_energy_kcal_per_mol": 3.21}
{"conformer": "4", "shape": "differs in other angles", "relative_energy_kcal_per_mol": 4.98}
{"conformer": "5", "shape": "differs in other angles", "relative_energy_kcal_per_mol": 5.67}